## Calculated enthalpies of isomers of C13H23N3O (gas phase, 298.15 K, machine-learned potential, ±0.7 kcal/mol)

isomer                                      enthalpy above the lowest of these (kcal/mol)
C1CCC(/N=N/[C@@H]2CCC[C@@H]3OCN[C@H]32)CC1  2.1
C=C(c1cc(C(C)(C)CC)[nH]n1)N(C)CCO           0.0